Conformers, computed (isolated molecules, atoms numbered as in the SMILES, hydrogens last, ±0.1 kcal/mol)

O=C(O)/C=C/C[SiH3]

conformer: shape, relative energy (kcal/mol)
1: O1-C2-O3-H8 0°; O1-C2-C4-C5 0°; C4-C5-C6-Si7 104°, 0.00
2: O1-C2-O3-H8 0°; O1-C2-C4-C5 -180°; C4-C5-C6-Si7 104°, 0.33
3: O1-C2-O3-H8 0°; O1-C2-C4-C5 0°; C4-C5-C6-Si7 0°, 1.98
4: O1-C2-O3-H8 0°; O1-C2-C4-C5 180°; C4-C5-C6-Si7 0°, 2.37
5: O1-C2-O3-H8 -180°; O1-C2-C4-C5 2°; C4-C5-C6-Si7 104°, 5.34

O=C(O)C/C=C/C[SiH3]

1: O1-C2-O3-H9 1°; O1-C2-C4-C5 11°; C2-C4-C5-C6 127°; C5-C6-C7-Si8 -107°, 0.00
2: O1-C2-O3-H9 1°; O1-C2-C4-C5 10°; C2-C4-C5-C6 130°; C5-C6-C7-Si8 110°, 0.08
3: O1-C2-O3-H9 -1°; O1-C2-C4-C5 120°; C2-C4-C5-C6 -116°; C5-C6-C7-Si8 108°, 0.31
4: O1-C2-O3-H9 1°; O1-C2-C4-C5 -120°; C2-C4-C5-C6 117°; C5-C6-C7-Si8 107°, 0.31

O=C(O)C/C=C\C[SiH3]

1: O1-C2-O3-H9 -2°; O1-C2-C4-C5 102°; C2-C4-C5-C6 -78°; C5-C6-C7-Si8 109°, 0.00
2: O1-C2-O3-H9 1°; O1-C2-C4-C5 -100°; C2-C4-C5-C6 85°; C5-C6-C7-Si8 92°, 0.08
3: O1-C2-O3-H9 0°; O1-C2-C4-C5 -6°; C2-C4-C5-C6 -149°; C5-C6-C7-Si8 -93°, 0.19
4: O1-C2-O3-H9 0°; O1-C2-C4-C5 -6°; C2-C4-C5-C6 -140°; C5-C6-C7-Si8 90°, 0.25

O/C=C/C[SiH3]

1: H6-O1-C2-C3 1°; C2-C3-C4-Si5 114°, 0.00
2: H6-O1-C2-C3 0°; C2-C3-C4-Si5 0°, 1.00
3: H6-O1-C2-C3 177°; C2-C3-C4-Si5 -114°, 1.09
4: H6-O1-C2-C3 -179°; C2-C3-C4-Si5 -1°, 2.04

[SiH3]C/C=C/Br

1: Si1-C2-C3-C4 109°, 0.00
2: Si1-C2-C3-C4 0°, 1.39

[SiH3]C/C=C/[C@@H]1CO1

1: Si1-C2-C3-C4 -106°; C3-C4-C5-C6 -154°, 0.00
2: Si1-C2-C3-C4 106°; C3-C4-C5-C6 70°, 0.68
3: Si1-C2-C3-C4 -105°; C3-C4-C5-C6 71°, 0.78
4: Si1-C2-C3-C4 106°; C3-C4-C5-C6 -38°, 2.12
5: Si1-C2-C3-C4 2°; C3-C4-C5-C6 70°, 2.15